Conformers, computed (isolated molecules, atoms numbered as in the SMILES, hydrogens last, from a machine-learned potential, ±0.1 kcal/mol)

COc1cc(C(C)=O)c(N)c(C(N)=O)c1S(C)(=O)=O:

conformer	shape	ΔE (kcal/mol)
1	C1-O2-C3-C4 2°; C4-C5-C6-C7 1°; C5-C9-N10-H27 8°; C9-C11-C12-N13 -117°; C11-C12-N13-H29 -23°; hydrogen bond N10-H···O8 1.88 Å; hydrogen bond N10-H···O14 2.02 Å	0.00
2	C1-O2-C3-C4 -76°; C4-C5-C6-C7 1°; C5-C9-N10-H27 168°; C9-C11-C12-N13 73°; C11-C12-N13-H29 34°; hydrogen bond N10-H···O8 1.87 Å	0.02
3	C1-O2-C3-C4 76°; C4-C5-C6-C7 2°; C5-C9-N10-H27 -8°; C9-C11-C12-N13 103°; C11-C12-N13-H29 29°; hydrogen bond N10-H···O8 1.88 Å; hydrogen bond N10-H···O14 2.17 Å	1.43

COc1cc([C@H](C)CC(F)F)c(C)nn1:

conformer	shape	ΔE (kcal/mol)
1	C1-O2-C3-C4 180°; C4-C5-C6-C7 32°; C5-C6-C8-C9 -170°; C6-C8-C9-F10 178°	0.00
2	C1-O2-C3-C4 -180°; C4-C5-C6-C7 59°; C5-C6-C8-C9 -72°; C6-C8-C9-F10 60°	0.51
3	C1-O2-C3-C4 180°; C4-C5-C6-C7 68°; C5-C6-C8-C9 -73°; C6-C8-C9-F10 -178°	1.12
4	C1-O2-C3-C4 180°; C4-C5-C6-C7 -107°; C5-C6-C8-C9 -52°; C6-C8-C9-F10 -61°	1.25
5	C1-O2-C3-C4 -179°; C4-C5-C6-C7 61°; C5-C6-C8-C9 -169°; C6-C8-C9-F10 169°	1.34